**Calculated deprotonation enthalpies of CS(=O)c1ccc(CN)cc1 (gas phase, 298.15 K, machine-learned potential, ±0.5 kcal/mol)**

ion formed	atom	deprotonation enthalpy (kcal/mol)
[CH2-]S(=O)c1ccc(CN)cc1	C	368.8
CS(=O)c1ccc(C[NH-])cc1	N	384.0